**Computed reaction energies (isolated molecules, 298.15 K, from a machine-learned potential, ±0.6 kcal/mol)**

reaction                                                                                  ΔH (kcal/mol)  ΔG (kcal/mol)  log10 K
O=Cc1cnc(S)cn1 + O[N+](=O)[O-] (nitric acid) -> O=Cc1ncc(S)nc1[N+](=O)[O-] + O (water)    -20.6          -19.3          14.1
CN(C)C(=O)CCCO -> C=CCC(=O)N(C)C + O (water)                                              11.6           -0.7           0.5
C=CC(=O)C[SiH3] + BrBr (bromine) -> O=C(C[SiH3])C(Br)CBr                                  -27.1          -15.6          11.4
NCc1cnc(N)o1 + C (methane) -> CN (methylamine) + Cc1cnc(N)o1                              3.9            2.0            -1.5
COC1(C)CC1 + ClCl (chlorine) -> COC1(C)CC1Cl + Cl (hydrogen chloride)                     -28.2          -27.8          20.4
CCCC=CCCO + Cl (hydrogen chloride) -> CCCCC(Cl)CCO                                        -15.3          -4.6           3.4
CSc1coc(N)n1 + O[N+](=O)[O-] (nitric acid) -> CSc1nc(N)oc1[N+](=O)[O-] + O (water)        -26.9          -25.2          18.5
C#CC(O)C(=O)OCF -> C#CC(=O)C(=O)OCF + [H][H] (hydrogen)                                   22.8           14.1           -10.4
c1nnc2c(n1)NCC2 + O[N+](=O)[O-] (nitric acid) -> O=[N+]([O-])c1nnc2c(n1)NCC2 + O (water)  -24.2          -23.3          17.1
CC(C)(S)CC1CC1 + C (methane) -> CC(C)(C)S + CC1CC1 (methylcyclopropane)                   2.5            0.2            -0.1
C=CCC=C=CBr + Cl (hydrogen chloride) -> C=CCC=C=CCl + Br (hydrogen bromide)               2.5            2.4            -1.7
CC(C)(C)COC(=O)O + CN (methylamine) -> CNC(=O)OCC(C)(C)C + O (water)                      -8.4           -7.9           5.8